# Computed enthalpies of isomers (gas phase, 298.15 K, machine-learned potential, ±0.2 kcal/mol)

## C6H7ClN4O4S

isomer                              relative enthalpy (kcal/mol)
COC(=O)[C@@H](N)O/N=C\Oc1nnc(Cl)s1  0.0
COC(=O)[C@@H](N)O/N=C/Oc1nnc(Cl)s1  1.9

## C15H25NO2

isomer                                                 relative enthalpy (kcal/mol)
NC(=O)[C@@H]1CCC[C@@H]2[C@H](CC[C@@H]3CCOC[C@@H]32)C1  0.0
NC(=O)[C@@H]1CCC[C@@H]2[C@@H](CC[C@@H]3CCOC[C@H]32)C1  0.8
NC(=O)[C@@H]1CCC[C@@H]2[C@H](CC[C@H]3CCOC[C@@H]32)C1   3.6
NC(=O)[C@@H]1CCC[C@@H]2[C@H](CC[C@H]3CCOC[C@H]32)C1    5.3

## C8H13ClO3S

isomer                           relative enthalpy (kcal/mol)
C=C[C@@H](OC/C=C/CCl)S(C)(=O)=O  0.0
C=C[C@@H](OC/C=C\CCl)S(C)(=O)=O  0.9

## C11H16N4O2S

isomer                                       relative enthalpy (kcal/mol)
NS(=O)(=O)[C@@H]1CCC[C@H](/N=N/c2cccnc2)C1   0.0
NS(=O)(=O)[C@@H]1CCC[C@@H](/N=N/c2cccnc2)C1  0.9

## C8H11NO

isomer                      relative enthalpy (kcal/mol)
C[C@@H]1C[C@@H](C#N)CCC1=O  0.0
C[C@@H]1C[C@H](C#N)CCC1=O   0.6

## C8H14O2

isomer                     relative enthalpy (kcal/mol)
CC(=O)/C=C/[C@@H](O)C(C)C  0.0
CC(=O)/C=C\[C@@H](O)C(C)C  0.3